**Calculated conformers (isolated molecules, atoms numbered as in the SMILES, hydrogens last, machine-learned potential, ±0.004 eV)**

C#Cc1cc(N)cc(OC)c1:

conformer  shape                                  ΔE (eV)
1          C4-C5-N6-H14 157°; C7-C8-O9-C10 -179°  0.000
2          C4-C5-N6-H14 -25°; C7-C8-O9-C10 2°     0.022

C1CCc2nsnc2NC1:

conformer  shape                    ΔE (eV)
1          differs in other angles  0.000
2          differs in other angles  0.057
3          differs in other angles  0.131

C=C[C@@H](CO)N/C=C/C(C)=O:

conformer  shape                                                                                      ΔE (eV)
1          C1-C2-C3-C4 -111°; C2-C3-C4-O5 69°; C3-C4-O5-H18 -60°; C2-C3-N6-C7 76°; C3-N6-C7-C8 1°     0.000
2          C1-C2-C3-C4 22°; C2-C3-C4-O5 66°; C3-C4-O5-H18 -62°; C2-C3-N6-C7 73°; C3-N6-C7-C8 7°       0.037
3          C1-C2-C3-C4 118°; C2-C3-C4-O5 67°; C3-C4-O5-H18 176°; C2-C3-N6-C7 74°; C3-N6-C7-C8 7°      0.040
4          C1-C2-C3-C4 -112°; C2-C3-C4-O5 68°; C3-C4-O5-H18 -61°; C2-C3-N6-C7 69°; C3-N6-C7-C8 -164°  0.054
5          C1-C2-C3-C4 114°; C2-C3-C4-O5 177°; C3-C4-O5-H18 -173°; C2-C3-N6-C7 58°; C3-N6-C7-C8 159°  0.086

C=C[C@@H](CO)N/C=C\C(C)=O:

conformer  shape                                                                                                                         ΔE (eV)
1          C1-C2-C3-C4 111°; C2-C3-C4-O5 -177°; C3-C4-O5-H18 -57°; C2-C3-N6-C7 104°; C3-N6-C7-C8 -172°; hydrogen bond N6-H···O11 1.87 Å  0.000
2          C1-C2-C3-C4 101°; C2-C3-C4-O5 -61°; C3-C4-O5-H18 56°; C2-C3-N6-C7 104°; C3-N6-C7-C8 -175°; hydrogen bond N6-H···O11 1.87 Å    0.031
3          C1-C2-C3-C4 -3°; C2-C3-C4-O5 67°; C3-C4-O5-H18 68°; C2-C3-N6-C7 -41°; C3-N6-C7-C8 -170°; hydrogen bond N6-H···O11 1.86 Å      0.051
4          C1-C2-C3-C4 114°; C2-C3-C4-O5 -180°; C3-C4-O5-H18 -163°; C2-C3-N6-C7 46°; C3-N6-C7-C8 170°; hydrogen bond N6-H···O11 1.93 Å   0.054
5          C1-C2-C3-C4 119°; C2-C3-C4-O5 -66°; C3-C4-O5-H18 -179°; C2-C3-N6-C7 47°; C3-N6-C7-C8 171°; hydrogen bond N6-H···O11 1.87 Å    0.098

C=CCC/C(=N/CC1CC1)OC:

conformer  shape                                                                                     ΔE (eV)
1          C1-C2-C3-C4 116°; C2-C3-C4-C5 178°; C3-C4-C5-N6 -2°; C5-N6-C7-C8 99°; N6-C7-C8-C9 -158°   0.000
2          C1-C2-C3-C4 0°; C2-C3-C4-C5 180°; C3-C4-C5-N6 1°; C5-N6-C7-C8 180°; N6-C7-C8-C9 -154°     0.001
3          C1-C2-C3-C4 0°; C2-C3-C4-C5 179°; C3-C4-C5-N6 1°; C5-N6-C7-C8 102°; N6-C7-C8-C9 -87°      0.004
4          C1-C2-C3-C4 119°; C2-C3-C4-C5 178°; C3-C4-C5-N6 -98°; C5-N6-C7-C8 170°; N6-C7-C8-C9 -35°  0.008

C=CCC/C(=N\CC1CC1)OC:

conformer  shape                                                                                      ΔE (eV)
1          C1-C2-C3-C4 110°; C2-C3-C4-C5 -65°; C3-C4-C5-N6 109°; C5-N6-C7-C8 -177°; N6-C7-C8-C9 -36°  0.000
2          C1-C2-C3-C4 112°; C2-C3-C4-C5 -61°; C3-C4-C5-N6 116°; C5-N6-C7-C8 174°; N6-C7-C8-C9 -35°   0.002
3          C1-C2-C3-C4 117°; C2-C3-C4-C5 178°; C3-C4-C5-N6 94°; C5-N6-C7-C8 -173°; N6-C7-C8-C9 -36°   0.005
4          C1-C2-C3-C4 117°; C2-C3-C4-C5 179°; C3-C4-C5-N6 92°; C5-N6-C7-C8 97°; N6-C7-C8-C9 79°      0.019
5          C1-C2-C3-C4 -1°; C2-C3-C4-C5 -66°; C3-C4-C5-N6 144°; C5-N6-C7-C8 175°; N6-C7-C8-C9 -36°    0.024